Computed proton affinities of NCc1ccc(C(N)=O)c(C(N)=O)c1 (isolated molecules, 298.15 K, ±0.6 kcal/mol)

| ion formed | atom | proton affinity (kcal/mol) |
| --- | --- | --- |
| NCc1ccc(C(N)=[OH+])c(C(N)=O)c1 | O | 231.2 |
| NCc1ccc(C(N)=O)c(C(N)=[OH+])c1 | O | 230.9 |
| NC(=O)c1ccc(C[NH3+])cc1C(N)=O | N | 218.6 |